# Proton affinities (computed, gas phase, 298.15 K, from a machine-learned potential, ±2 kJ/mol)

## C#CCC(=O)OC(=O)CC(C)(C)C

ion formed: atom | proton affinity (kJ/mol)
C#CCC(=O)OC(=[OH+])CC(C)(C)C: O | 839
C#CCC(=[OH+])OC(=O)CC(C)(C)C: O | 833

## C#CCC(=O)OC(=O)CC(N)=O

C#CCC(=O)OC(=O)CC(N)=[OH+]: O | 885
C#CCC(=[OH+])OC(=O)CC(N)=O: O | 844

## C#CCC(=O)OC(=O)CCC(=O)O

C#CCC(=O)OC(=[OH+])CCC(=O)O: O | 848
C#CCC(=[OH+])OC(=O)CCC(=O)O: O | 841

## C#CCC(=O)OC(=O)C[Si](C)(C)C

C#CCC(=O)OC(=[OH+])C[Si](C)(C)C: O | 871
C#CCC(=[OH+])OC(=O)C[Si](C)(C)C: O | 857